# Electron affinities of radicals, calculated (isolated molecules, 298.15 K, ±0.6 kcal/mol)

radical	anion	electron affinity (kcal/mol)
C=COC(=O)[CH]c1ccc(N)cc1	C=COC(=O)[CH-]c1ccc(N)cc1	46.2
C=COC(=O)Cc1ccc([NH])cc1	C=COC(=O)Cc1ccc([NH-])cc1	42.3
[CH2]C(=O)C=CC(=O)CC(=O)O	[CH2-]C(=O)C=CC(=O)CC(=O)O	68.6
CC(=O)C=CC(=O)[CH]C(=O)O	CC(=O)C=CC(=O)[CH-]C(=O)O	86.2
CC(=O)C=CC(=O)CC([O])=O	CC(=O)C=CC(=O)CC(=O)[O-]	95.9
[N-]=[N+]=NC(=O)c1cccc(CC[O])c1	[N-]=[N+]=NC(=O)c1cccc(CC[O-])c1	54.8
[NH]Nc1ccnc(Oc2ccccc2)c1	[NH-]Nc1ccnc(Oc2ccccc2)c1	27.3
N[N]c1ccnc(Oc2ccccc2)c1	N[N-]c1ccnc(Oc2ccccc2)c1	44.3